**Conformers (calculated, isolated molecules, atoms numbered as in the SMILES, hydrogens last, ±0.4 kJ/mol)**

NCC(=O)OO[N+](=O)[O-]

conformer,shape,energy above the lowest (kJ/mol)
1,H10-N1-C2-C3 -58°; N1-C2-C3-O4 0°; C2-C3-O5-O6 -177°; C3-O5-O6-N7 -82°; O5-O6-N7-O8 -179°,0.00
2,H10-N1-C2-C3 -61°; N1-C2-C3-O4 -77°; C2-C3-O5-O6 -177°; C3-O5-O6-N7 80°; O5-O6-N7-O8 179°,5.66
3,H10-N1-C2-C3 167°; N1-C2-C3-O4 -28°; C2-C3-O5-O6 178°; C3-O5-O6-N7 -81°; O5-O6-N7-O8 2°,6.01
4,H10-N1-C2-C3 -60°; N1-C2-C3-O4 173°; C2-C3-O5-O6 178°; C3-O5-O6-N7 81°; O5-O6-N7-O8 0°,7.59

Nc1ccc(CC(=O)OO[N+](=O)[O-])cc1

conformer,shape,energy above the lowest (kJ/mol)
1,H16-N1-C2-C3 -156°; C4-C5-C6-C7 105°; C5-C6-C7-O8 87°; C6-C7-O9-O10 178°; C7-O9-O10-N11 -81°,0.00
2,H16-N1-C2-C3 26°; C4-C5-C6-C7 -104°; C5-C6-C7-O8 -87°; C6-C7-O9-O10 -173°; C7-O9-O10-N11 -82°,0.66
3,H16-N1-C2-C3 157°; C4-C5-C6-C7 80°; C5-C6-C7-O8 -88°; C6-C7-O9-O10 -178°; C7-O9-O10-N11 81°,0.72
4,H16-N1-C2-C3 -27°; C4-C5-C6-C7 93°; C5-C6-C7-O8 4°; C6-C7-O9-O10 178°; C7-O9-O10-N11 81°,2.84
5,H16-N1-C2-C3 -27°; C4-C5-C6-C7 82°; C5-C6-C7-O8 21°; C6-C7-O9-O10 -175°; C7-O9-O10-N11 -82°,3.01

O=C(CB(O)O)OO[N+](=O)[O-]

conformer,shape,energy above the lowest (kJ/mol)
1,O1-C2-C3-B4 -100°; C2-C3-B4-O5 -19°; C3-B4-O5-H14 1°; C3-B4-O6-H15 179°; O1-C2-O7-O8 -3°; hydrogen bond O5-H···O11 2.07 Å,0.00
2,O1-C2-C3-B4 43°; C2-C3-B4-O5 156°; C3-B4-O5-H14 -4°; C3-B4-O6-H15 3°; O1-C2-O7-O8 3°; hydrogen bond O6-H···O1 2.04 Å,9.50
3,O1-C2-C3-B4 89°; C2-C3-B4-O5 13°; C3-B4-O5-H14 180°; C3-B4-O6-H15 2°; O1-C2-O7-O8 -6°,12.37
4,O1-C2-C3-B4 87°; C2-C3-B4-O5 170°; C3-B4-O5-H14 179°; C3-B4-O6-H15 -179°; O1-C2-O7-O8 4°,20.51
5,O1-C2-C3-B4 87°; C2-C3-B4-O5 79°; C3-B4-O5-H14 -177°; C3-B4-O6-H15 179°; O1-C2-O7-O8 1°,22.99